Calculated deprotonation enthalpies (isolated molecules, 298.15 K, ±2 kJ/mol)

**Nc1cccc(C(=O)OCC=O)c1**

ion formed: atom; deprotonation enthalpy (kJ/mol)
Nc1cccc(C(=O)O[CH-]C=O)c1: C; 1482.6
[NH-]c1cccc(C(=O)OCC=O)c1: N; 1493.0

**CC(=O)C1=CC1C**

[CH2-]C(=O)C1=CC1C: C; 1506.7

**CCC(=O)c1cccc(CN)c1**

C[CH-]C(=O)c1cccc(CN)c1: C; 1506.9
CCC(=O)c1cccc(C[NH-])c1: N; 1608.8

**OCN1CCC(Cl)C1**

[O-]CN1CCC(Cl)C1: O; 1526.1

**NC(CC=O)c1ccc(F)cc1**

NC([CH-]C=O)c1ccc(F)cc1: C; 1483.0
[NH-]C(CC=O)c1ccc(F)cc1: N; 1580.9

**CC(=O)C1CCN(C(F)(F)F)CC1**

CC(=O)[C-]1CCN(C(F)(F)F)CC1: C; 1504.6
[CH2-]C(=O)C1CCN(C(F)(F)F)CC1: C; 1507.9

**CC(=O)OCC(=O)CC=O**

CC(=O)OCC(=O)[CH-]C=O: C; 1391.2
CC(=O)O[CH-]C(=O)CC=O: C; 1464.3
[CH2-]C(=O)OCC(=O)CC=O: C; 1489.4

**CC(=O)NC(O)C(=O)OCN(C)C**

CC(=O)[N-]C(O)C(=O)OCN(C)C: N; 1454.0
CC(=O)NC([O-])C(=O)OCN(C)C: O; 1480.3
[CH2-]C(=O)NC(O)C(=O)OCN(C)C: C; 1513.3
CC(=O)N[C-](O)C(=O)OCN(C)C: C; 1513.8

**CC(CCS(C)(=O)=O)C(N)=O**

CC(CCS(C)(=O)=O)C([NH-])=O: N; 1456.4
[CH2-]S(=O)(=O)CCC(C)C(N)=O: C; 1491.9
CC(C[CH-]S(C)(=O)=O)C(N)=O: C; 1503.4
C[C-](CCS(C)(=O)=O)C(N)=O: C; 1524.1

**CC(=O)C(C)(C)CS**

CC(=O)C(C)(C)C[S-]: S; 1448.7
[CH2-]C(=O)C(C)(C)CS: C; 1508.0